Computed dissociation curves (isolated molecules, molecules kept rigid in the shapes that they have in contact, zero with the same shapes far apart, ±0.1 kcal/mol):

**ammonium ([NH4+]) and glyoxal (O=CC=O), H···O**

distance (Å)  interaction energy (kcal/mol)
1.36          -18.0
1.56          -25.4
1.76          -27.0
1.96          -26.1
2.16          -24.2
2.46          -20.9
2.76          -17.9
3.26          -13.9
3.76          -11.1
4.76          -7.3
5.76          -5.2
7.76          -3.0

**C#CC[C@@H](C)O and formaldehyde (C=O), C···C**

distance (Å)  interaction energy (kcal/mol)
2.76          -1.5
2.96          -3.1
3.16          -3.4
3.36          -3.2
3.56          -2.8
3.86          -2.1
4.16          -1.6
4.66          -0.9
5.16          -0.6
6.16          -0.2
7.16          -0.1
9.16          0.0

**C/N=C(/C)[SiH3] and acetaldehyde (CC=O), Si···O**

distance (Å)  interaction energy (kcal/mol)
3.04          -2.9
3.24          -4.8
3.44          -5.2
3.64          -5.0
3.84          -4.4
4.14          -3.5
4.44          -2.7
4.94          -1.7
5.44          -1.1
6.44          -0.5
7.44          -0.2
9.44          -0.1

**C=CC(C)=C=O and methanethiol (CS), C···S**

distance (Å)  interaction energy (kcal/mol)
3.15          -1.8
3.35          -3.3
3.55          -3.6
3.75          -3.4
3.95          -3.0
4.25          -2.3
4.55          -1.7
5.05          -1.0
5.55          -0.6
6.55          -0.2
7.55          -0.1
9.55          0.0

**O=CC/C=C/O and acetonitrile (CC#N), H···N**

distance (Å)  interaction energy (kcal/mol)
1.56          -3.5
1.76          -7.1
1.96          -7.8
2.16          -7.4
2.36          -6.6
2.66          -5.3
2.96          -4.1
3.46          -2.8
3.96          -1.9
4.96          -1.0
5.96          -0.6
7.96          -0.3

**methylammonium (C[NH3+]) and 2-pyridone (O=c1cccc[nH]1), H···O**

distance (Å)  interaction energy (kcal/mol)
1.11          -18.7
1.31          -33.8
1.51          -36.9
1.71          -35.2
1.91          -31.9
2.21          -26.4
2.51          -21.7
3.01          -16.1
3.51          -12.3
4.51          -8.0
5.51          -5.6
7.51          -3.2